Computed heats of reaction (gas phase, 298.15 K, ±0.7 kcal/mol):

reaction: reaction enthalpy (kcal/mol)
O=C1CC(Cl)(c2ccc(Cl)cc2)N1 + Cl = O=C1CC(c2ccc(Cl)cc2)N1 + ClCl: 30.2
O=C1CC(c2ccc(Cl)c(Cl)c2)N1 + Cl = O=C1CC(c2ccc(Cl)cc2)N1 + ClCl: 27.1
CSc1ccc(C(Cl)CO)[nH]1 + Cl = CSc1ccc(CCO)[nH]1 + ClCl: 29.7
OCCc1ccc(SCCl)[nH]1 + Cl = CSc1ccc(CCO)[nH]1 + ClCl: 29.0
ClC1CCNCC1CCc1ccccc1 + Cl = c1ccc(CCC2CCCNC2)cc1 + ClCl: 32.3
O=[N+]([O-])c1cccc(CCC2CCCNC2)c1 + O = c1ccc(CCC2CCCNC2)cc1 + O[N+](=O)[O-]: 31.5
CC(S)Cc1ccccc1Cl + Cl = CC(S)Cc1ccccc1 + ClCl: 30.1
CC(S)Cc1ccccc1[N+](=O)[O-] + O = CC(S)Cc1ccccc1 + O[N+](=O)[O-]: 27.5
CCCc1cc(Br)no1 = Brc1cc(C2CC2)on1 + [H][H]: 35.7
ClC1(c2cc(Br)no2)CC1 + Cl = Brc1cc(C2CC2)on1 + ClCl: 24.4
CON1CCC(C(C)Cl)CC1=O + Cl = CCC1CCN(OC)C(=O)C1 + ClCl: 31.2
CCC1CC(=O)N(OC)CC1Cl + Cl = CCC1CCN(OC)C(=O)C1 + ClCl: 30.1